Calculated conformers (isolated molecules, atoms numbered as in the SMILES, hydrogens last, from a machine-learned potential, ±0.4 kJ/mol)

**CCO[P@@](=O)(O)OP(=O)(O)O**

conformer: shape | ΔE (kJ/mol)
1: C1-C2-O3-P4 -174°; C2-O3-P4-O5 36°; O3-P4-O6-H17 156°; O3-P4-O7-P8 -180°; P4-O7-P8-O9 56°; hydrogen bond O6-H···O9 2.02 Å; hydrogen bond O11-H···O5 1.95 Å | 0.00
2: C1-C2-O3-P4 171°; C2-O3-P4-O5 -180°; O3-P4-O6-H17 157°; O3-P4-O7-P8 178°; P4-O7-P8-O9 56°; hydrogen bond O6-H···O9 1.98 Å; hydrogen bond O10-H···O5 1.96 Å | 3.56
3: C1-C2-O3-P4 -91°; C2-O3-P4-O5 25°; O3-P4-O6-H17 154°; O3-P4-O7-P8 -179°; P4-O7-P8-O9 55°; hydrogen bond O6-H···O9 1.98 Å; hydrogen bond O11-H···O5 1.95 Å | 3.90
4: C1-C2-O3-P4 163°; C2-O3-P4-O5 -48°; O3-P4-O6-H17 160°; O3-P4-O7-P8 177°; P4-O7-P8-O9 54°; hydrogen bond O6-H···O9 2.06 Å; hydrogen bond O10-H···O5 1.98 Å | 8.23
5: C1-C2-O3-P4 -166°; C2-O3-P4-O5 42°; O3-P4-O6-H17 72°; O3-P4-O7-P8 -61°; P4-O7-P8-O9 -32°; hydrogen bond O6-H···O9 1.83 Å | 14.48

**Cc1ccc([C@@H]2NC(=O)[C@H]2C#N)cc1**

1: C4-C5-C6-N7 -152° | 0.00
2: C4-C5-C6-N7 -152° | 0.01
3: C4-C5-C6-N7 30° | 0.07

**CC(C)N1CCCN[C@@H]2SCC[C@@H](C(N)=O)[C@H]21**

1: C1-C2-N4-C5 -78°; C12-C13-C14-N15 178°; C13-C14-N15-H38 -178°; N8 on C9 equatorial; C14 on C13 axial; N4 on C17 equatorial; hydrogen bond N15-H···N4 1.97 Å | 0.00
2: C1-C2-N4-C5 54°; C12-C13-C14-N15 155°; C13-C14-N15-H38 -177°; N8 on C9 equatorial; C14 on C13 axial; N4 on C17 equatorial; hydrogen bond N15-H···N4 2.12 Å | 5.75
3: C1-C2-N4-C5 74°; C12-C13-C14-N15 -170°; C13-C14-N15-H38 -174°; N8 on C9 equatorial; C14 on C13 axial; N4 on C17 equatorial; hydrogen bond N15-H···N4 2.07 Å | 12.87
4: C1-C2-N4-C5 -43°; C12-C13-C14-N15 -166°; C13-C14-N15-H38 -173°; hydrogen bond N15-H···N4 2.17 Å | 12.91
5: C1-C2-N4-C5 -159°; C12-C13-C14-N15 -169°; C13-C14-N15-H38 -18°; N8 on C9 equatorial; C14 on C13 axial; N4 on C17 equatorial; hydrogen bond N15-H···N4 2.09 Å | 17.79

**CC(C)N1CCCN[C@@H]2SCC[C@H](C(N)=O)[C@@H]21**

1: C1-C2-N4-C5 55°; C12-C13-C14-N15 -43°; C13-C14-N15-H38 -27°; N8 on C9 equatorial; C14 on C13 equatorial; N4 on C17 axial | 0.00
2: C1-C2-N4-C5 148°; C12-C13-C14-N15 157°; C13-C14-N15-H38 22°; N8 on C9 axial; C14 on C13 axial; N4 on C17 equatorial; hydrogen bond N15-H···N4 2.29 Å | 1.21
3: C1-C2-N4-C5 167°; C12-C13-C14-N15 -56°; C13-C14-N15-H38 -32°; N8 on C9 equatorial; C14 on C13 equatorial; N4 on C17 axial; hydrogen bond N15-H···N4 2.20 Å | 2.13
4: C1-C2-N4-C5 -122°; C12-C13-C14-N15 -11°; C13-C14-N15-H38 -170°; N8 on C9 equatorial; C14 on C13 equatorial; N4 on C17 axial | 8.44

**CC(C)N1CCCN[C@@H]2SCC[C@H](C(N)=O)[C@H]21**

1: C1-C2-N4-C5 49°; C12-C13-C14-N15 111°; C13-C14-N15-H38 173°; N8 on C9 equatorial; C14 on C13 equatorial; N4 on C17 equatorial | 0.00
2: C1-C2-N4-C5 -44°; C12-C13-C14-N15 -115°; C13-C14-N15-H38 -33°; N8 on C9 equatorial; C14 on C13 equatorial; N4 on C17 equatorial; hydrogen bond N15-H···N4 2.01 Å | 0.14
3: C1-C2-N4-C5 -49°; C12-C13-C14-N15 108°; C13-C14-N15-H38 18°; N8 on C9 equatorial; C14 on C13 equatorial; N4 on C17 equatorial | 1.57
4: C1-C2-N4-C5 -46°; C12-C13-C14-N15 158°; C13-C14-N15-H38 171°; N8 on C9 equatorial; C14 on C13 equatorial; N4 on C17 equatorial; hydrogen bond N15-H···N4 2.16 Å | 3.64
5: C1-C2-N4-C5 82°; C12-C13-C14-N15 118°; C13-C14-N15-H38 171°; N8 on C9 equatorial; C14 on C13 equatorial; N4 on C17 equatorial | 5.62

**CCCNC(=O)[C@@H](N)C(C)=O**

1: C1-C2-C3-N4 62°; C2-C3-N4-C5 84°; C3-N4-C5-O6 3°; N4-C5-C7-N8 -9°; C5-C7-N8-H21 -115°; hydrogen bond N4-H···N8 2.10 Å; hydrogen bond N8-H···O11 2.08 Å | 0.00
2: C1-C2-C3-N4 -63°; C2-C3-N4-C5 -81°; C3-N4-C5-O6 -3°; N4-C5-C7-N8 -12°; C5-C7-N8-H21 -116°; hydrogen bond N4-H···N8 2.11 Å; hydrogen bond N8-H···O11 2.08 Å | 0.14
3: C1-C2-C3-N4 178°; C2-C3-N4-C5 -84°; C3-N4-C5-O6 -4°; N4-C5-C7-N8 -15°; C5-C7-N8-H21 -111°; hydrogen bond N4-H···N8 2.12 Å; hydrogen bond N8-H···O11 2.07 Å | 0.22
4: C1-C2-C3-N4 -62°; C2-C3-N4-C5 -82°; C3-N4-C5-O6 -3°; N4-C5-C7-N8 -15°; C5-C7-N8-H21 132°; hydrogen bond N4-H···N8 2.12 Å; hydrogen bond N8-H···O11 2.07 Å | 0.34
5: C1-C2-C3-N4 -177°; C2-C3-N4-C5 87°; C3-N4-C5-O6 1°; N4-C5-C7-N8 -11°; C5-C7-N8-H21 -108°; hydrogen bond N4-H···N8 2.13 Å; hydrogen bond N8-H···O11 2.07 Å | 0.42